Calculated isomers of C12H15N3 (isolated molecules, 298.15 K, ±0.7 kcal/mol)

isomer: enthalpy above the lowest of these (kcal/mol)
CN(C)c1nc2ccc(C3CC3)cc2[nH]1: 15.6
CC(C)(C)c1cc(-c2ccncc2)n[nH]1: 4.5
CC(C)c1cc(-c2ccc(N)cc2)n[nH]1: 0.1
CC(C)c1cc(-c2ccc(N)cc2)[nH]n1: 0.0